# Conformers (calculated, gas phase, atoms numbered as in the SMILES, hydrogens last, machine-learned potential, ±0.004 eV)

## NCCC(=O)/C=C/CCO

conformer: shape | relative energy (eV)
1: H11-N1-C2-C3 -74°; N1-C2-C3-C4 67°; C2-C3-C4-O5 4°; C3-C4-C6-C7 2°; C6-C7-C8-C9 107° | 0.000
2: H11-N1-C2-C3 -73°; N1-C2-C3-C4 68°; C2-C3-C4-O5 1°; C3-C4-C6-C7 2°; C6-C7-C8-C9 124° | 0.041
3: H11-N1-C2-C3 73°; N1-C2-C3-C4 -67°; C2-C3-C4-O5 -2°; C3-C4-C6-C7 176°; C6-C7-C8-C9 -117° | 0.044
4: H11-N1-C2-C3 -74°; N1-C2-C3-C4 67°; C2-C3-C4-O5 2°; C3-C4-C6-C7 1°; C6-C7-C8-C9 -115° | 0.050
5: H11-N1-C2-C3 -73°; N1-C2-C3-C4 67°; C2-C3-C4-O5 3°; C3-C4-C6-C7 180°; C6-C7-C8-C9 -115° | 0.051

## O=[N+]([O-])c1ccc([C@H](O)[C@H](O)CC2CCC2)cc1

1: O1-N2-C4-C5 -2°; C6-C7-C8-O9 15°; C7-C8-O9-H22 -171°; C7-C8-C10-O11 -179°; C8-C10-O11-H24 -167°; hydrogen bond O9-H···O11 2.20 Å | 0.000
2: O1-N2-C4-C5 180°; C6-C7-C8-O9 41°; C7-C8-O9-H22 52°; C7-C8-C10-O11 67°; C8-C10-O11-H24 55° | 0.019
3: O1-N2-C4-C5 -180°; C6-C7-C8-O9 14°; C7-C8-O9-H22 -165°; C7-C8-C10-O11 179°; C8-C10-O11-H24 74°; hydrogen bond O9-H···O11 2.24 Å | 0.021
4: O1-N2-C4-C5 -3°; C6-C7-C8-O9 -133°; C7-C8-O9-H22 52°; C7-C8-C10-O11 68°; C8-C10-O11-H24 55° | 0.044

## O=C1NC(=O)[C@@H](B(O)O)[C@H]1Cc1ccccc1

1: C4-C6-B7-O8 165°; C6-B7-O8-H20 174°; C6-B7-O9-H21 5°; C6-C10-C11-C12 58°; C10-C11-C12-C13 -96°; hydrogen bond O9-H···O5 1.93 Å | 0.000
2: C4-C6-B7-O8 -17°; C6-B7-O8-H20 4°; C6-B7-O9-H21 -1°; C6-C10-C11-C12 55°; C10-C11-C12-C13 -96°; hydrogen bond O8-H···O5 1.94 Å | 0.167
3: C4-C6-B7-O8 36°; C6-B7-O8-H20 173°; C6-B7-O9-H21 -179°; C6-C10-C11-C12 55°; C10-C11-C12-C13 68° | 0.362

## C=CC(=C)C(=O)[C@H]1CN[C@H]1CC(=O)c1ccncc1

1: C1-C2-C3-C4 179°; C2-C3-C5-O6 -38°; C3-C5-C7-C8 -174°; N9-C10-C11-C12 -70°; C10-C11-C12-O13 -7° | 0.000
2: C1-C2-C3-C4 -33°; C2-C3-C5-O6 17°; C3-C5-C7-C8 146°; N9-C10-C11-C12 177°; C10-C11-C12-O13 4° | 0.027
3: C1-C2-C3-C4 175°; C2-C3-C5-O6 -23°; C3-C5-C7-C8 -169°; N9-C10-C11-C12 -66°; C10-C11-C12-O13 90° | 0.046
4: C1-C2-C3-C4 33°; C2-C3-C5-O6 -6°; C3-C5-C7-C8 179°; N9-C10-C11-C12 -69°; C10-C11-C12-O13 -76° | 0.056
5: C1-C2-C3-C4 -168°; C2-C3-C5-O6 -128°; C3-C5-C7-C8 29°; N9-C10-C11-C12 -70°; C10-C11-C12-O13 -2° | 0.091

## C=CC(=C)C(=O)[C@H]1CN[C@@H]1CC(=O)c1ccncc1

1: C1-C2-C3-C4 -178°; C2-C3-C5-O6 13°; C3-C5-C7-C8 63°; N9-C10-C11-C12 69°; C10-C11-C12-O13 2° | 0.000
2: C1-C2-C3-C4 -32°; C2-C3-C5-O6 -13°; C3-C5-C7-C8 135°; N9-C10-C11-C12 -169°; C10-C11-C12-O13 -1° | 0.034
3: C1-C2-C3-C4 39°; C2-C3-C5-O6 -175°; C3-C5-C7-C8 61°; N9-C10-C11-C12 68°; C10-C11-C12-O13 3° | 0.057
4: C1-C2-C3-C4 -179°; C2-C3-C5-O6 13°; C3-C5-C7-C8 64°; N9-C10-C11-C12 75°; C10-C11-C12-O13 81° | 0.068
5: C1-C2-C3-C4 177°; C2-C3-C5-O6 -39°; C3-C5-C7-C8 -174°; N9-C10-C11-C12 83°; C10-C11-C12-O13 -107° | 0.091

## NCc1cccc(NC(=O)CC=O)c1

1: H15-N1-C2-C3 60°; N1-C2-C3-C4 99°; C6-C7-N8-C9 -176°; C7-N8-C9-O10 -1°; N8-C9-C11-C12 -5°; hydrogen bond N8-H···O13 1.90 Å | 0.000
2: H15-N1-C2-C3 -57°; N1-C2-C3-C4 89°; C6-C7-N8-C9 -1°; C7-N8-C9-O10 1°; N8-C9-C11-C12 1°; hydrogen bond N8-H···O13 1.89 Å | 0.011
3: H15-N1-C2-C3 177°; N1-C2-C3-C4 -42°; C6-C7-N8-C9 1°; C7-N8-C9-O10 0°; N8-C9-C11-C12 -3°; hydrogen bond N8-H···O13 1.90 Å | 0.017
4: H15-N1-C2-C3 -64°; N1-C2-C3-C4 125°; C6-C7-N8-C9 169°; C7-N8-C9-O10 1°; N8-C9-C11-C12 7°; hydrogen bond N8-H···O13 1.90 Å | 0.042